**Electron affinities of radicals (computed, gas phase, 298.15 K, machine-learned potential, ±0.6 kcal/mol)**

radical: anion; electron affinity (kcal/mol)
- O=C([CH]C1CC1)Nc1cccc([N+](=O)[O-])c1: O=C([CH-]C1CC1)Nc1cccc([N+](=O)[O-])c1; 47.9
- O=C(CC1CC1)[N]c1cccc([N+](=O)[O-])c1: O=C(CC1CC1)[N-]c1cccc([N+](=O)[O-])c1; 75.5